Computed positions (Å), relaxed molecules. Atoms in the order of the SMILES, hydrogens last

C[S@](=O)C1=C[C@@H](C2CCC2)C1:

Bonds of each atom but hydrogen, with their lengths:
C1: S2 1.800, H12 1.089, H13 1.087, H14 1.088
S2: C1 1.800, O3 1.480, C4 1.761
O3: S2 1.480
C4: S2 1.761, C5 1.340, C11 1.517
C5: C4 1.340, C6 1.519, H15 1.079
C6: C5 1.519, C7 1.507, C11 1.568, H16 1.093
C7: C6 1.507, C8 1.547, C10 1.545, H17 1.094
C8: C7 1.547, C9 1.545, H18 1.091, H19 1.089
C9: C8 1.545, C10 1.545, H20 1.089, H21 1.087
C10: C7 1.545, C9 1.545, H22 1.090, H23 1.088
C11: C4 1.517, C6 1.568, H24 1.089, H25 1.089

Double bonds: S2=O3, C4=C5

C6 [C@@H]: H16, C7, C11 clockwise seen from C5

atom x y z
C1 -0.344 -1.218 4.081
S2 -1.603 -0.390 3.096
O3 -2.710 -1.352 2.899
C4 -0.670 -0.376 1.602
C5 -0.953 -0.920 0.411
C6 0.290 -0.342 -0.244
C7 0.060 0.636 -1.367
C8 1.283 1.298 -2.044
C9 0.534 1.188 -3.391
C10 -0.351 0.094 -2.754
C11 0.614 0.295 1.152
H12 0.556 -0.605 4.101
H13 -0.747 -1.327 5.085
H14 -0.149 -2.192 3.637
H15 -1.774 -1.525 0.058
H16 1.021 -1.096 -0.547
H17 -0.649 1.404 -1.043
H18 2.144 0.629 -2.018
H19 1.586 2.286 -1.702
H20 -0.042 2.089 -3.597
H21 1.112 0.926 -4.274
H22 0.071 -0.898 -2.918
H23 -1.410 0.076 -3.005
H24 1.526 -0.064 1.627
H25 0.602 1.384 1.156

O=NOCC1CC1:

Bonds of each atom but hydrogen, with their lengths:
O1: N2 1.174
N2: O1 1.174, O3 1.412
O3: N2 1.412, C4 1.438
C4: O3 1.438, C5 1.494, H8 1.088, H9 1.091
C5: C4 1.494, C6 1.499, C7 1.503, H10 1.081
C6: C5 1.499, C7 1.502, H11 1.081, H12 1.079
C7: C5 1.503, C6 1.502, H13 1.080, H14 1.079

Double bond: O1=N2

atom x y z
O1 0.890 -3.381 -0.602
N2 0.293 -2.481 -0.142
O3 -0.255 -1.664 -1.155
C4 -0.899 -0.529 -0.550
C5 0.025 0.641 -0.455
C6 0.972 0.716 0.705
C7 -0.213 1.637 0.645
H8 -1.756 -0.319 -1.186
H9 -1.254 -0.819 0.440
H10 0.378 1.028 -1.401
H11 0.944 -0.093 1.421
H12 1.949 1.139 0.531
H13 -1.032 1.445 1.322
H14 -0.040 2.680 0.428

OCc1ccc(Oc2ccccc2)cc1:

Bonds of each atom but hydrogen, with their lengths:
O1: C2 1.421, H16 0.960
C2: O1 1.421, C3 1.504, H17 1.089, H18 1.093
C3: C2 1.504, C4 1.390, C15 1.397
C4: C3 1.390, C5 1.393, H19 1.083
C5: C4 1.393, C6 1.389, H20 1.080
C6: C5 1.389, O7 1.374, C14 1.393
O7: C6 1.374, C8 1.380
C8: O7 1.380, C9 1.390, C13 1.388
C9: C8 1.390, C10 1.389, H21 1.081
C10: C9 1.389, C11 1.392, H22 1.081
C11: C10 1.392, C12 1.389, H23 1.081
C12: C11 1.389, C13 1.391, H24 1.082
C13: C8 1.388, C12 1.391, H25 1.079
C14: C6 1.393, C15 1.386, H26 1.080
C15: C3 1.397, C14 1.386, H27 1.081

Aromatic bonds: C3:C4, C3:C15, C4:C5, C5:C6, C6:C14, C8:C9, C8:C13, C9:C10, C10:C11, C11:C12, C12:C13, C14:C15

atom x y z
O1 -4.419 2.379 -1.522
C2 -3.692 2.217 -0.312
C3 -2.375 1.517 -0.509
C4 -2.026 0.416 0.264
C5 -0.804 -0.231 0.095
C6 0.080 0.240 -0.867
O7 1.281 -0.370 -1.138
C8 1.938 -1.006 -0.105
C9 2.152 -0.377 1.116
C10 2.873 -1.039 2.102
C11 3.386 -2.311 1.867
C12 3.174 -2.921 0.637
C13 2.446 -2.273 -0.355
C14 -0.255 1.334 -1.661
C15 -1.475 1.965 -1.479
H16 -4.496 1.515 -1.934
H17 -3.536 3.228 0.061
H18 -4.283 1.676 0.431
H19 -2.720 0.045 1.008
H20 -0.547 -1.090 0.697
H21 1.755 0.614 1.288
H22 3.042 -0.553 3.053
H23 3.948 -2.819 2.638
H24 3.572 -3.909 0.446
H25 2.269 -2.729 -1.317
H26 0.451 1.673 -2.405
H27 -1.739 2.813 -2.096

C=CO[C@H](/C=C/[Si](C)(C)C)[S@](C)=O:

Bonds of each atom but hydrogen, with their lengths:
C1: C2 1.331, H14 1.079, H15 1.078
C2: C1 1.331, O3 1.365, H16 1.080
O3: C2 1.365, C4 1.405
C4: O3 1.405, C5 1.496, S11 1.844, H17 1.095
C5: C4 1.496, C6 1.337, H18 1.084
C6: C5 1.337, Si7 1.864, H19 1.088
Si7: C6 1.864, C8 1.865, C9 1.867, C10 1.869
C8: Si7 1.865, H20 1.091, H21 1.091, H22 1.090
C9: Si7 1.867, H23 1.090, H24 1.091, H25 1.092
C10: Si7 1.869, H26 1.091, H27 1.091, H28 1.091
S11: C4 1.844, C12 1.794, O13 1.484
C12: S11 1.794, H29 1.089, H30 1.087, H31 1.088
O13: S11 1.484

Double bonds: C1=C2, C5=C6, S11=O13

C4 [C@H]: H17, C5, S11 anticlockwise seen from O3
C5=C6 E: C4 and Si7 on opposite sides

atom x y z
C1 -0.031 0.615 3.190
C2 -0.024 1.755 2.503
O3 -0.595 2.000 1.288
C4 -1.404 0.987 0.746
C5 -0.671 -0.057 -0.035
C6 0.647 -0.042 -0.262
Si7 1.536 -1.320 -1.288
C8 0.304 -2.568 -1.923
C9 2.376 -0.452 -2.711
C10 2.823 -2.161 -0.226
S11 -2.560 1.845 -0.407
C12 -3.447 2.747 0.865
O13 -3.473 0.781 -0.892
H14 -0.484 -0.294 2.827
H15 0.460 0.597 4.149
H16 0.468 2.647 2.863
H17 -2.046 0.538 1.511
H18 -1.313 -0.830 -0.442
H19 1.210 0.777 0.181
H20 -0.182 -3.104 -1.107
H21 0.806 -3.307 -2.550
H22 -0.471 -2.093 -2.525
H23 1.646 0.034 -3.358
H24 2.949 -1.156 -3.317
H25 3.065 0.314 -2.350
H26 2.360 -2.689 0.609
H27 3.395 -2.886 -0.807
H28 3.526 -1.436 0.186
H29 -3.907 2.028 1.541
H30 -4.214 3.328 0.359
H31 -2.755 3.404 1.388

C=CCNC(=S)NOC(F)(F)F:

Bonds of each atom but hydrogen, with their lengths:
C1: C2 1.330, H13 1.080, H14 1.081
C2: C1 1.330, C3 1.501, H15 1.084
C3: C2 1.501, N4 1.444, H16 1.089, H17 1.091
N4: C3 1.444, C5 1.332, H18 1.007
C5: N4 1.332, S6 1.650, N7 1.403
S6: C5 1.650
N7: C5 1.403, O8 1.429, H19 1.012
O8: N7 1.429, C9 1.367
C9: O8 1.367, F10 1.319, F11 1.321, F12 1.328
F10: C9 1.319
F11: C9 1.321
F12: C9 1.328

Double bonds: C1=C2, C5=S6

atom x y z
C1 0.597 2.285 0.942
C2 -0.363 1.860 1.759
C3 -1.108 0.565 1.616
N4 -0.619 -0.268 0.542
C5 -1.142 -0.269 -0.683
S6 -2.475 0.550 -1.206
N7 -0.427 -1.005 -1.640
O8 0.353 -2.067 -1.087
C9 1.647 -1.922 -1.503
F10 2.317 -2.930 -0.979
F11 1.761 -1.958 -2.819
F12 2.179 -0.784 -1.073
H13 1.080 3.237 1.105
H14 0.915 1.704 0.088
H15 -0.670 2.471 2.600
H16 -2.162 0.760 1.424
H17 -1.040 -0.007 2.543
H18 0.208 -0.822 0.697
H19 -1.053 -1.403 -2.328

CC(=O)[C@H](C)CO:

Bonds of each atom but hydrogen, with their lengths:
C1: C2 1.507, H8 1.090, H9 1.091, H10 1.084
C2: C1 1.507, O3 1.216, C4 1.518
O3: C2 1.216
C4: C2 1.518, C5 1.529, C6 1.521, H11 1.094
C5: C4 1.529, H12 1.089, H13 1.090, H14 1.089
C6: C4 1.521, O7 1.412, H15 1.089, H16 1.095
O7: C6 1.412, H17 0.962

Double bond: C2=O3

C4 [C@H]: H11, C5, C6 anticlockwise seen from C2

atom x y z
C1 -0.273 -0.201 2.154
C2 -0.095 0.571 0.872
O3 0.162 1.759 0.889
C4 -0.240 -0.191 -0.433
C5 0.750 -1.354 -0.497
C6 -0.064 0.735 -1.627
O7 -1.019 1.774 -1.661
H8 -1.134 -0.866 2.090
H9 0.606 -0.823 2.328
H10 -0.387 0.490 2.982
H11 -1.259 -0.590 -0.451
H12 0.650 -1.876 -1.448
H13 1.775 -0.992 -0.417
H14 0.581 -2.076 0.300
H15 -0.194 0.163 -2.544
H16 0.954 1.138 -1.623
H17 -0.814 2.341 -0.912

C/N=C(\CCC(=O)O)C1CC1:

Bonds of each atom but hydrogen, with their lengths:
C1: N2 1.455, H12 1.092, H13 1.086, H14 1.093
N2: C1 1.455, C3 1.274
C3: N2 1.274, C4 1.510, C9 1.487
C4: C3 1.510, C5 1.525, H15 1.087, H16 1.091
C5: C4 1.525, C6 1.503, H17 1.091, H18 1.092
C6: C5 1.503, O7 1.203, O8 1.349
O7: C6 1.203
O8: C6 1.349, H19 0.965
C9: C3 1.487, C10 1.512, C11 1.510, H20 1.081
C10: C9 1.512, C11 1.490, H21 1.079, H22 1.080
C11: C9 1.510, C10 1.490, H23 1.079, H24 1.078

Double bonds: N2=C3, C6=O7

N2=C3 E: C1 and C9 on opposite sides

atom x y z
C1 0.512 2.604 -0.144
N2 0.927 1.372 -0.798
C3 0.701 0.255 -0.228
C4 0.012 0.060 1.101
C5 -1.447 -0.326 0.885
C6 -2.154 -0.630 2.176
O7 -1.657 -0.620 3.271
O8 -3.453 -0.930 1.968
C9 1.101 -0.995 -0.928
C10 0.922 -1.074 -2.427
C11 2.293 -0.961 -1.854
H12 1.203 2.865 0.660
H13 0.533 3.408 -0.874
H14 -0.495 2.554 0.277
H15 0.070 0.954 1.716
H16 0.513 -0.737 1.652
H17 -1.533 -1.204 0.243
H18 -1.996 0.469 0.377
H19 -3.830 -1.116 2.837
H20 0.945 -1.908 -0.371
H21 0.615 -2.021 -2.844
H22 0.509 -0.188 -2.886
H23 2.778 0.000 -1.934
H24 2.931 -1.830 -1.871

O=C(Cc1ccccc1)NCc1ccncc1:

Bonds of each atom but hydrogen, with their lengths:
O1: C2 1.221
C2: O1 1.221, C3 1.524, N10 1.355
C3: C2 1.524, C4 1.502, H18 1.090, H19 1.091
C4: C3 1.502, C5 1.395, C9 1.396
C5: C4 1.395, C6 1.390, H20 1.083
C6: C5 1.390, C7 1.391, H21 1.081
C7: C6 1.391, C8 1.390, H22 1.080
C8: C7 1.390, C9 1.391, H23 1.081
C9: C4 1.396, C8 1.391, H24 1.083
N10: C2 1.355, C11 1.449, H25 1.005
C11: N10 1.449, C12 1.507, H26 1.090, H27 1.089
C12: C11 1.507, C13 1.389, C17 1.394
C13: C12 1.389, C14 1.391, H28 1.082
C14: C13 1.391, N15 1.332, H29 1.083
N15: C14 1.332, C16 1.339
C16: N15 1.339, C17 1.387, H30 1.083
C17: C12 1.394, C16 1.387, H31 1.081

Double bond: O1=C2
Aromatic bonds: C4:C5, C4:C9, C5:C6, C6:C7, C7:C8, C8:C9, C12:C13, C12:C17, C13:C14, C14:N15, N15:C16, C16:C17

atom x y z
O1 -0.628 -2.772 0.886
C2 0.101 -1.800 0.770
C3 1.543 -1.961 0.303
C4 2.317 -0.694 0.078
C5 3.140 -0.172 1.076
C6 3.825 1.022 0.881
C7 3.691 1.715 -0.318
C8 2.873 1.205 -1.320
C9 2.192 0.009 -1.121
N10 -0.301 -0.539 1.060
C11 -1.664 -0.250 1.459
C12 -2.537 0.140 0.294
C13 -3.096 1.408 0.197
C14 -3.878 1.719 -0.911
N15 -4.129 0.867 -1.904
C16 -3.590 -0.354 -1.798
C17 -2.798 -0.763 -0.736
H18 2.031 -2.587 1.050
H19 1.490 -2.552 -0.612
H20 3.246 -0.709 2.010
H21 4.463 1.410 1.663
H22 4.224 2.642 -0.472
H23 2.767 1.735 -2.256
H24 1.556 -0.386 -1.904
H25 0.319 0.221 0.842
H26 -2.051 -1.153 1.930
H27 -1.651 0.550 2.198
H28 -2.930 2.147 0.969
H29 -4.321 2.703 -1.006
H30 -3.810 -1.038 -2.608
H31 -2.394 -1.765 -0.699